**Electron affinities of radicals, calculated (isolated molecules, 298.15 K, ±3 kJ/mol)**

radical	anion	electron affinity (kJ/mol)
[CH2]C(=O)Nc1cccc(C(=O)NCC2CC2)c1	[CH2-]C(=O)Nc1cccc(C(=O)NCC2CC2)c1	198.7
[CH2]C(=O)Nc1cccc(C(=O)NCCO)c1	[CH2-]C(=O)Nc1cccc(C(=O)NCCO)c1	215.7
[CH2]C(=O)Nc1cccc(C(=O)NCCN)c1	[CH2-]C(=O)Nc1cccc(C(=O)NCCN)c1	217.4
[CH2]C(=O)Nc1cccc(C(=O)NCS)c1	[CH2-]C(=O)Nc1cccc(C(=O)NCS)c1	219.4
[CH2]C(=O)Nc1cccc(C(=O)NCO)c1	[CH2-]C(=O)Nc1cccc(C(=O)NCO)c1	219.6
[CH2]C(=O)Nc1cccc(C(=O)NCF)c1	[CH2-]C(=O)Nc1cccc(C(=O)NCF)c1	223.1
[CH2]C(=O)Nc1cccc(C(=O)NCC(F)(F)F)c1	[CH2-]C(=O)Nc1cccc(C(=O)NCC(F)(F)F)c1	223.5
[CH2]C(=O)Nc1cccc(C(=O)NC[N+](=O)[O-])c1	[CH2-]C(=O)Nc1cccc(C(=O)NC[N+](=O)[O-])c1	230.5
CC(=O)Nc1cccc(C(=O)NC[O])c1	CC(=O)Nc1cccc(C(=O)NC[O-])c1	254.1
CC(=O)Nc1cccc(C(=O)NC[S])c1	CC(=O)Nc1cccc(C(=O)NC[S-])c1	257.2
CC(=O)Nc1cccc(C(=O)NCC[O])c1	CC(=O)Nc1cccc(C(=O)NCC[O-])c1	266.8
CC(=O)[N]c1cccc(C(=O)NCC2CC2)c1	CC(=O)[N-]c1cccc(C(=O)NCC2CC2)c1	286.0
CC(=O)[N]c1cccc(C(=O)NCCN)c1	CC(=O)[N-]c1cccc(C(=O)NCCN)c1	288.7
CC(=O)[N]c1cccc(C(=O)NCCO)c1	CC(=O)[N-]c1cccc(C(=O)NCCO)c1	295.9
CC(=O)[N]c1cccc(C(=O)NCS)c1	CC(=O)[N-]c1cccc(C(=O)NCS)c1	297.5
CC(=O)[N]c1cccc(C(=O)NCO)c1	CC(=O)[N-]c1cccc(C(=O)NCO)c1	297.9
CC(=O)Nc1cccc(C(=O)[N]CC2CC2)c1	CC(=O)Nc1cccc(C(=O)[N-]CC2CC2)c1	300.1
CC(=O)[N]c1cccc(C(=O)NCF)c1	CC(=O)[N-]c1cccc(C(=O)NCF)c1	301.6
CC(=O)[N]c1cccc(C(=O)NCC(F)(F)F)c1	CC(=O)[N-]c1cccc(C(=O)NCC(F)(F)F)c1	301.9
CC(=O)Nc1cccc(C(=O)[N]CCN)c1	CC(=O)Nc1cccc(C(=O)[N-]CCN)c1	308.8
CC(=O)[N]c1cccc(C(=O)NC[N+](=O)[O-])c1	CC(=O)[N-]c1cccc(C(=O)NC[N+](=O)[O-])c1	311.6
CC(=O)Nc1cccc(C(=O)[N]CS)c1	CC(=O)Nc1cccc(C(=O)[N-]CS)c1	325.7
CC(=O)Nc1cccc(C(=O)[N]CCO)c1	CC(=O)Nc1cccc(C(=O)[N-]CCO)c1	327.1
CC(=O)Nc1cccc(C(=O)[N]CO)c1	CC(=O)Nc1cccc(C(=O)[N-]CO)c1	328.8
CC(=O)Nc1cccc(C(=O)[N]CF)c1	CC(=O)Nc1cccc(C(=O)[N-]CF)c1	332.0
CC(=O)Nc1cccc(C(=O)[N]CC(F)(F)F)c1	CC(=O)Nc1cccc(C(=O)[N-]CC(F)(F)F)c1	346.4
CC(=O)Nc1cccc(C(=O)[N]C[N+](=O)[O-])c1	CC(=O)Nc1cccc(C(=O)[N-]C[N+](=O)[O-])c1	371.9